# Calculated geometry (isolated molecules, Å, at the energy minimum)

17
C5H8O2S2
C -0.7002 1.6297 0.0266
H -0.8129 -2.3061 2.3966
C -0.4319 -3.1764 0.3104
H 1.7722 1.5537 -1.4966
S -0.6526 -3.5720 1.9784
H -0.2647 -4.0580 -0.2949
C 1.6783 2.5015 -0.9735
C -0.6425 -0.6979 0.3632
H -0.2772 -1.9438 -1.3736
O -0.8399 -0.5207 1.5465
O -0.5934 0.3161 -0.5299
H 2.6708 2.8918 -0.7642
H -1.0805 2.2480 -0.7810
S 0.8619 2.2700 0.6162
C -0.4382 -1.9799 -0.3070
H 1.1361 3.2181 -1.5867
H -1.3853 1.6260 0.8694
SMILES: CSCOC(=O)/C=C\S

17
C5H8N2OS
O -1.3147 1.2262 -1.3846
C -0.5251 -1.4251 -0.6547
H -0.2270 -0.1752 -3.9658
H -0.5926 -2.4974 -0.4776
H 0.2297 -2.3400 1.6675
H -0.0706 1.5267 2.3841
H 1.6108 1.3771 1.8095
H 0.0237 0.4353 0.3408
H -0.4533 1.5198 -3.7105
S 0.9166 -0.5608 3.0522
C 0.9306 1.1855 2.6359
C 0.3208 -1.2615 1.5948
H 1.2810 1.7063 3.5226
N -0.3446 0.5958 -3.3368
C -0.0286 -0.6353 0.4547
C -0.8766 0.3545 -2.1093
N -0.8803 -1.0321 -1.8227
SMILES: CS/C=C/C=N\C(N)=O